**Calculated heats of reaction (isolated molecules, 298.15 K, ±4 kJ/mol)**

| reaction | type | ΔH (kJ/mol) | Gibbs energy of reaction (kJ/mol) |
| --- | --- | --- | --- |
| CC(C)(C)CC(CC=O)c1ccc(N)cc1 + hydroxylamine, NO ⇌ CC(C)(C)CC(CC=NO)c1ccc(N)cc1 + water, O | oxime formation | -54.7 | -48.2 |
| CC(C)(C)CC(CC=O)c1ccc(N)cc1 + nitric acid, O[N+](=O)[O-] ⇌ CC(C)(C)CC(CC=O)c1ccc(N)c([N+](=O)[O-])c1 + water, O | nitration of the aromatic ring with nitric acid | -138.2 | -129.0 |
| CC(C)(C)CC(CC=O)c1ccc(N)cc1 + chlorine, ClCl ⇌ CC(C)(C)C(Cl)C(CC=O)c1ccc(N)cc1 + hydrogen chloride, Cl | chlorination of a saturated carbon | -124.8 | -119.3 |
| CC(C)(C)CC(CC=O)c1ccc(N)cc1 + chlorine, ClCl ⇌ CC(C)(CCl)CC(CC=O)c1ccc(N)cc1 + hydrogen chloride, Cl | chlorination of a saturated carbon | -119.3 | -115.9 |
| CC(C)(C)CC(CC=O)c1ccc(N)cc1 + methanol, CO ⇌ COC(O)CC(CC(C)(C)C)c1ccc(N)cc1 | addition of methanol to the carbonyl group | -47.6 | 7.2 |
| CC(C)(C)CC(CC=O)c1ccc(N)cc1 + nitric acid, O[N+](=O)[O-] ⇌ CC(C)(C)CC(CC=O)c1ccc(N)cc1[N+](=O)[O-] + water, O | nitration of the aromatic ring with nitric acid | -117.7 | -107.5 |
| CC(C)(C)CC(CC=O)c1ccc(N)cc1 + chlorine, ClCl ⇌ CC(C)(C)CC(CC=O)c1ccc(N)cc1Cl + hydrogen chloride, Cl | chlorination of the aromatic ring | -124.2 | -120.4 |
| CC(C)(C)CC(CC=O)c1ccc(N)cc1 + hydrogen, [H][H] ⇌ CC(C)(C)CC(CCO)c1ccc(N)cc1 | hydrogenation of the C=O bond | -68.4 | -32.7 |
| C=NOC(=O)CC(F)F + methane, C ⇌ C=NOC(C)=O + CC(F)F | exchange of groups with methane | -3.4 | -10.3 |
| C=NOC(=O)CC(F)F + hydrogen, [H][H] ⇌ CNOC(=O)CC(F)F | hydrogenation of the C=N bond | -92.5 | -55.5 |
| C=NOC(=O)CC(F)F + methane, C ⇌ C=NOC(=O)CC + FCF | exchange of groups with methane | 27.8 | 22.3 |
| C=NOC(=O)CC(F)F + chlorine, ClCl ⇌ C=NOC(=O)C(Cl)C(F)F + hydrogen chloride, Cl | chlorination of a saturated carbon | -93.9 | -90.6 |
| C=NOC(=O)CC(F)F + chlorine, ClCl ⇌ C=NOC(=O)CC(F)(F)Cl + hydrogen chloride, Cl | chlorination of a saturated carbon | -114.4 | -110.0 |